Reaction enthalpies from bond strengths, calculated (isolated molecules, 298.15 K, bond dissociation enthalpies in kJ/mol, machine-learned potential, ±2 kJ/mol):

CC(=O)NCC(=O)CNC(C)=O + N (ammonia) → CC(=O)NCC(N)=O + CNC(C)=O (N-methylacetamide); broken C-C in CC(=O)NCC(=O)CNC(C)=O 336.0, N-H in N (ammonia) 448.6; formed C-N in CC(=O)NCC(N)=O 425.5, C-H in CNC(C)=O (N-methylacetamide) 391.9; ΔH 784.6 - 817.4 = -32.8 kJ/mol

NCCS(=O)(=O)NCC1CC1 + [H][H] (hydrogen) → C1CC1 (cyclopropane) + CNS(=O)(=O)CCN; broken C-C in NCCS(=O)(=O)NCC1CC1 389.9, H-H in [H][H] (hydrogen) 435.4; formed C-H in C1CC1 (cyclopropane) 454.7, C-H in CNS(=O)(=O)CCN 397.4; ΔH 825.3 - 852.1 = -26.8 kJ/mol

O=C(NCS)c1cccc(C2CC2)c1 + F (hydrogen fluoride) → FC1CC1 (fluorocyclopropane) + O=C(NCS)c1ccccc1; broken C-C in O=C(NCS)c1cccc(C2CC2)c1 473.3, F-H in F (hydrogen fluoride) 570.3; formed C-F in FC1CC1 (fluorocyclopropane) 501.2, C-H in O=C(NCS)c1ccccc1 472.4; ΔH 1043.6 - 973.6 = 70.0 kJ/mol